**Calculated conformers (isolated molecules, atoms numbered as in the SMILES, hydrogens last, ±0.4 kJ/mol)**

COc1cc(C=O)n[nH]1:

conformer: shape, relative energy (kJ/mol)
1: C1-O2-C3-C4 1°; C4-C5-C6-O7 0°, 0.00
2: C1-O2-C3-C4 179°; C4-C5-C6-O7 0°, 15.41
3: C1-O2-C3-C4 0°; C4-C5-C6-O7 -180°, 18.34
4: C1-O2-C3-C4 179°; C4-C5-C6-O7 -180°, 31.29

C=CCC(C)(C)[C@@H]1CC[C@@H](CO)[C@@H](S(C)(=O)=O)CN1:

1: C1-C2-C3-C4 117°; C2-C3-C4-C5 -53°; C3-C4-C7-C8 -49°; C9-C10-C11-O12 -178°; C10-C11-O12-H39 -88°; hydrogen bond O12-H···O17 1.99 Å; hydrogen bond N19-H···O16 2.20 Å, 0.00
2: C1-C2-C3-C4 -113°; C2-C3-C4-C5 -60°; C3-C4-C7-C8 -175°; C9-C10-C11-O12 -159°; C10-C11-O12-H39 -85°; hydrogen bond O12-H···O17 1.92 Å, 4.14
3: C1-C2-C3-C4 123°; C2-C3-C4-C5 169°; C3-C4-C7-C8 -165°; C9-C10-C11-O12 54°; C10-C11-O12-H39 91°; hydrogen bond O12-H···O17 1.95 Å, 4.53
4: C1-C2-C3-C4 123°; C2-C3-C4-C5 -174°; C3-C4-C7-C8 -57°; C9-C10-C11-O12 -159°; C10-C11-O12-H39 -84°; hydrogen bond O12-H···O17 1.91 Å, 4.65
5: C1-C2-C3-C4 -131°; C2-C3-C4-C5 -70°; C3-C4-C7-C8 50°; C9-C10-C11-O12 -178°; C10-C11-O12-H39 -87°; hydrogen bond O12-H···O16 1.97 Å, 7.32